## Calculated isomers (gas phase, 298.15 K)

### C11H20O (±2 kJ/mol)

isomer: enthalpy above the lowest of these (kJ/mol)
CC(C)[C@@H]1CCC=C[C@H]1CCO: 1
CC(C)[C@@H]1C=CCC[C@H]1CCO: 0
COC[C@@H]1CCC=C[C@H]1C(C)C: 36
CO[C@@H]1CCC=C[C@H]1C(C)(C)C: 27
COC[C@@H]1C=CCC[C@H]1C(C)C: 37

### C9H12N2O (±0.9 kJ/mol)

CN(C)/C=C/C=N\c1ccco1: 13
CN(C)/C=C\C=N\c1ccco1: 21
CN(C)/C=C\C=N/c1ccco1: 39
CN(C)/C=C/C=N/c1ccco1: 0

### C10H19NO3S3 (±3 kJ/mol)

CC(C)(C)[C@@]12C[C@@H](S(N)(=O)=O)CS[C@@H]1OCS2: 0
CSCS(=O)(=O)[C@@]12CCCSCN[C@H]1CCO2: 86

### C8H15N (±1.7 kJ/mol)

CC(C)CC(C)(C)C#N: 2
C=C[C@@H](C)C[C@@H](N)C=C: 124
C=C(/C=C/CN)C(C)C: 108
C=C(C)[C@@H]1N[C@@H]1C(C)C: 140
C=C[C@@H]1N[C@H]1C(C)(C)C: 147
CC(C)[C@@H](C)CCC#N: 10
C=C(/C=C/C(C)C)CN: 104
C#CC(C)(C)CN(C)C: 219
C=CCC[C@@H](C=C)CN: 134
C#CCC(C)(C)N(C)C: 220
CC(C)C(C)(C)CC#N: 0
C#CCC[C@@H](C)N(C)C: 221

### C8H14FN3O5S (±1.2 kJ/mol)

CS(=O)(=O)[C@@]1(/C=C(\F)[N+](=O)[O-])C[C@@H](NO)CCN1: 0
CS(=O)(=O)[C@@]1(/C=C(/F)[N+](=O)[O-])C[C@@H](NO)CCN1: 20
CS(=O)(=O)[C@@]1(/C=C(/F)[N+](=O)[O-])C[C@H](NO)CCN1: 18
CS(=O)(=O)[C@@]1(/C=C(\F)[N+](=O)[O-])C[C@H](NO)CCN1: 8

### C13H14 (±2 kJ/mol)

C#CC[C@@H]1CC[C@H]1c1ccccc1: 276
C=C/C=C/C=C/Cc1ccccc1: 180
CC#CC/C=C/c1ccc(C)cc1: 233
C=CCC#CCc1ccc(C)cc1: 256
C#CCC/C=C/Cc1ccccc1: 264
C=CC1=C[C@@H](c2ccc(C)cc2)C1: 215
CC#C[C@@H](c1ccccc1)C1CC1: 282
CC(C)c1ccc2ccccc2c1: 0
C#Cc1cccc(CC2CCC2)c1: 274
CC#C[C@@H]1C[C@H]1c1ccc(C)cc1: 265
C(#CC1CC1)CCc1ccccc1: 283
C#CCc1cccc(CCC=C)c1: 269

### C14H16O3 (±3 kJ/mol)

O=C(COc1ccccc1)C(=O)CC1CCC1: 203
C=CO[C@@H](/C=C\CC(=O)O)Cc1ccccc1: 125
O=C(/C=C/[C@@H](O)C1CCC1)Oc1ccccc1: 165
COC(=O)c1ccc2cc(C(C)(C)C)oc2c1: 0
CC(=O)CCC(=O)C(=O)CCc1ccccc1: 50
C=C[C@@H](OC/C=C\OC(C)=O)c1ccccc1: 172
COc1ccc([C@@H]2CCC=C2CC(=O)O)cc1: 55
C=C[C@@H](O/C=C\Cc1ccccc1)OC(C)=O: 147
C=C(CO/C=C\Cc1ccccc1)CC(=O)O: 126
C=C[C@@H](OC/C=C/[C@@H]1CO1)Oc1ccccc1: 353
CC(=O)CCC(=O)C(=O)Cc1ccc(C)cc1: 47
C=CO[C@@H](/C=C/CC(C)=O)Oc1ccccc1: 217

### C11H19NO (±2 kJ/mol)

C1CC[C@@H]2NOC[C@@]23CCC[C@H]3C1: 243
CC(=O)N[C@@H]1CCC[C@@H]2CCC[C@H]21: 0